Effects of one substituent (computed, isolated molecules, 298.15 K, machine-learned potential, ±0.02 eV):

**Bond dissociation enthalpy**

| substituent | molecule | product | bond dissociation enthalpy (eV) |
| --- | --- | --- | --- |
| amino | CS(=O)(=O)CC(=O)NCN | [CH2]S(C)(=O)=O + NCN[C]=O | 3.958 |
| H | CNC(=O)CS(C)(=O)=O | CN[C]=O + [CH2]S(C)(=O)=O | 3.969 |
| chloro | CS(=O)(=O)CC(=O)NCCl | [CH2]S(C)(=O)=O + O=[C]NCCl | 3.974 |
| acetoxy | CC(=O)OCNC(=O)CS(C)(=O)=O | CC(=O)OCN[C]=O + [CH2]S(C)(=O)=O | 3.981 |
| tert-butyl | CC(C)(C)CNC(=O)CS(C)(=O)=O | CC(C)(C)CN[C]=O + [CH2]S(C)(=O)=O | 3.988 |
| fluoro | CS(=O)(=O)CC(=O)NCF | [CH2]S(C)(=O)=O + O=[C]NCF | 3.989 |
| ethyl | CCCNC(=O)CS(C)(=O)=O | CCCN[C]=O + [CH2]S(C)(=O)=O | 3.991 |
| isopropyl | CC(C)CNC(=O)CS(C)(=O)=O | CC(C)CN[C]=O + [CH2]S(C)(=O)=O | 4.000 |
| benzyl | CS(=O)(=O)CC(=O)NCCc1ccccc1 | [CH2]S(C)(=O)=O + O=[C]NCCc1ccccc1 | 4.007 |
| formyl | CS(=O)(=O)CC(=O)NCC=O | [CH2]S(C)(=O)=O + O=[C]NCC=O | 4.027 |
| methoxycarbonyl | COC(=O)CNC(=O)CS(C)(=O)=O | COC(=O)CN[C]=O + [CH2]S(C)(=O)=O | 4.053 |
| methylsulfonyl | CS(=O)(=O)CNC(=O)CS(C)(=O)=O | CS(=O)(=O)CN[C]=O + [CH2]S(C)(=O)=O | 4.065 |

**Deprotonation enthalpy**

| substituent | molecule | product | deprotonation enthalpy (eV) |
| --- | --- | --- | --- |
| 4-pyridyl | NC(=O)CC(=O)C(O)c1ccncc1 | NC(=O)[CH-]C(=O)C(O)c1ccncc1 | 14.140 |
| hydroxymethyl | NC(=O)CC(=O)C(O)CO | NC(=O)[CH-]C(=O)C(O)CO | 14.320 |
| methoxy | COC(O)C(=O)CC(N)=O | COC(O)C(=O)[CH-]C(N)=O | 14.333 |
| formyl | NC(=O)CC(=O)C(O)C=O | NC(=O)[CH-]C(=O)C(O)C=O | 14.405 |
| H | NC(=O)CC(=O)CO | NC(=O)[CH-]C(=O)CO | 14.433 |
| mercapto | NC(=O)CC(=O)C(O)S | NC(=O)[CH-]C(=O)C(O)S | 14.495 |